## Calculated bonds broken and formed (gas phase, 298.15 K, bond dissociation enthalpies in kJ/mol, ±2 kJ/mol)

C=CCN(C(=O)O)c1cccs1 + ClCl → O=C(O)N(CCl)c1cccs1 + C=CCl; broken C-C in C=CCN(C(=O)O)c1cccs1 402, Cl-Cl in ClCl 242; formed C-Cl in O=C(O)N(CCl)c1cccs1 333, C-Cl in C=CCl 396; ΔH 644 - 729 = -85 kJ/mol

C=CCNC(=O)O + OO → C=CCO + O=C(O)NO; broken C-N in C=CCNC(=O)O 343, O-O in OO 210; formed C-O in C=CCO 331, N-O in O=C(O)NO 285; ΔH 553 - 616 = -63 kJ/mol